Calculated bond dissociation enthalpies of CC(C)c1ncccc1Cc1ncc(S(C)(=O)=O)nn1 (isolated molecules, 298.15 K, ±0.03 eV)

bond	radicals formed	bond dissociation enthalpy (eV)
C-S	CC(C)c1ncccc1Cc1ncc([S](=O)=O)nn1 + [CH3] (methyl radical)	3.226
C-S	CC(C)c1ncccc1Cc1nc[c]nn1 + C[S](=O)=O	3.273
C-C	[CH3] (methyl radical) + C[CH]c1ncccc1Cc1ncc(S(C)(=O)=O)nn1	3.340
C-H	CC(C)c1ncccc1[CH]c1ncc(S(C)(=O)=O)nn1 + [H] (hydrogen atom)	3.637
C-H	C[C](C)c1ncccc1Cc1ncc(S(C)(=O)=O)nn1 + [H] (hydrogen atom)	4.009
C-C	CC(C)c1[c]cccn1 + [CH2]c1ncc(S(C)(=O)=O)nn1	4.038
C-C	[CH2]c1cccnc1C(C)C + CS(=O)(=O)c1cn[c]nn1	4.079
C-C	C[CH]C (isopropyl radical) + CS(=O)(=O)c1cnc(Cc2[c]nccc2)nn1	4.249
C-H	[CH2]C(C)c1ncccc1Cc1ncc(S(C)(=O)=O)nn1 + [H] (hydrogen atom)	4.435
C-H	[CH2]S(=O)(=O)c1cnc(Cc2cccnc2C(C)C)nn1 + [H] (hydrogen atom)	4.552
C-H	CC(C)c1n[c]ccc1Cc1ncc(S(C)(=O)=O)nn1 + [H] (hydrogen atom)	4.645
C-H	CC(C)c1ncccc1Cc1n[c]c(S(C)(=O)=O)nn1 + [H] (hydrogen atom)	4.660
C-H	CC(C)c1ncc[c]c1Cc1ncc(S(C)(=O)=O)nn1 + [H] (hydrogen atom)	4.857
C-H	CC(C)c1nc[c]cc1Cc1ncc(S(C)(=O)=O)nn1 + [H] (hydrogen atom)	4.919